**Computed conformers (gas phase, atoms numbered as in the SMILES, hydrogens last, ±0.1 kcal/mol)**

C[P@]([C@H](S)C#N)[C@]1(/C=N\O)CC[C@@H](S)O[C@@H](OC(F)(F)F)[C@@H]1Cl:

conformer	shape	energy above the lowest (kcal/mol)
1	C1-P2-C3-S4 72°; P2-C3-S4-H28 -72°; C1-P2-C7-C8 134°; P2-C7-C8-N9 54°; C8-N9-O10-H30 176°	0.00
2	C1-P2-C3-S4 69°; P2-C3-S4-H28 -72°; C1-P2-C7-C8 137°; P2-C7-C8-N9 54°; C8-N9-O10-H30 177°	1.31
3	C1-P2-C3-S4 -178°; P2-C3-S4-H28 -53°; C1-P2-C7-C8 -63°; P2-C7-C8-N9 -71°; C8-N9-O10-H30 177°	2.83
4	C1-P2-C3-S4 159°; P2-C3-S4-H28 87°; C1-P2-C7-C8 147°; P2-C7-C8-N9 -92°; C8-N9-O10-H30 -179°	3.12
5	C1-P2-C3-S4 94°; P2-C3-S4-H28 -165°; C1-P2-C7-C8 90°; P2-C7-C8-N9 -79°; C8-N9-O10-H30 169°	3.89

C[P@]([C@H](S)C#N)[C@@]1(/C=N/O)CC[C@@H](S)O[C@@H](OC(F)(F)F)[C@@H]1Cl:

conformer	shape	energy above the lowest (kcal/mol)
1	C1-P2-C3-S4 72°; P2-C3-S4-H28 49°; C1-P2-C7-C8 19°; P2-C7-C8-N9 -128°; C8-N9-O10-H30 -177°	0.00
2	C1-P2-C3-S4 163°; P2-C3-S4-H28 -51°; C1-P2-C7-C8 46°; P2-C7-C8-N9 97°; C8-N9-O10-H30 -177°	1.23
3	C1-P2-C3-S4 157°; P2-C3-S4-H28 178°; C1-P2-C7-C8 26°; P2-C7-C8-N9 92°; C8-N9-O10-H30 -178°	1.58
4	C1-P2-C3-S4 94°; P2-C3-S4-H28 -64°; C1-P2-C7-C8 62°; P2-C7-C8-N9 97°; C8-N9-O10-H30 178°	1.96
5	C1-P2-C3-S4 154°; P2-C3-S4-H28 171°; C1-P2-C7-C8 46°; P2-C7-C8-N9 98°; C8-N9-O10-H30 -177°	2.11